Electron affinities of radicals (calculated, gas phase, 298.15 K, machine-learned potential, ±2 kJ/mol):

radical: anion; electron affinity (kJ/mol)
- [O]Cc1ccncc1F: [O-]Cc1ccncc1F; 244.9